## Reaction enthalpies from bond strengths (computed, gas phase, 298.15 K, bond dissociation enthalpies in kJ/mol, ±2 kJ/mol)

N#Cc1cnc(O)cn1 + S -> Oc1cnc(S)cn1 + C#N
Broken: C-C in N#Cc1cnc(O)cn1 533.9, S-H in S 380.5
Formed: C-S in Oc1cnc(S)cn1 357.1, C-H in C#N 528.3
ΔH = 914.4 - 885.4 = 29.0 kJ/mol